Computed positions (Å) and forces (meV/Å, ±9), distorted molecules. Atoms in the order of the SMILES, hydrogens last

NC(=O)CC(F)F

Energy above the relaxed shape: 1168 meV

atom x y z Fx Fy Fz
N1 0.437 -1.014 1.742 711 2836 -3885
C2 0.317 -0.918 0.349 -1306 -4348 -211
O3 0.055 -1.973 -0.347 1088 3934 2260
C4 0.485 0.428 -0.266 -698 3021 1811
C5 -0.698 0.847 -1.130 4579 -4917 -6254
F6 -0.461 1.964 -1.856 498 704 385
F7 -1.787 0.955 -0.562 -4794 902 3507
H8 0.403 -0.168 2.258 -18 216 529
H9 0.210 -1.858 2.109 -762 -2691 1445
H10 0.529 1.300 0.493 287 -1550 -610
H11 1.408 0.459 -0.807 299 0 -605
H12 -0.792 -0.041 -1.952 116 1892 1627

C/C=C/N(C)Cc1ccc(N)cc1

Energy above the relaxed shape: 565 meV

atom x y z Fx Fy Fz
C1 -4.092 2.218 -1.974 -93 34 1370
C2 -2.808 2.136 -1.227 659 -1970 363
C3 -2.186 0.955 -0.982 -1094 -780 -762
N4 -0.961 0.691 -0.366 -674 2772 -2016
C5 -0.313 1.867 0.182 -242 133 -320
C6 -0.904 -0.464 0.395 586 -1773 1099
C7 0.523 -0.964 0.514 -111 -1169 4007
C8 1.350 -1.180 -0.529 600 529 -2334
C9 2.660 -1.661 -0.431 -1376 -80 3417
C10 3.157 -2.024 0.859 -862 840 -1249
N11 4.428 -2.544 0.976 1702 -28 112
C12 2.324 -1.847 1.988 50 -250 -916
C13 1.037 -1.365 1.819 -886 879 -708
H14 -4.829 2.744 -1.370 -128 165 -68
H15 -4.525 1.268 -2.221 54 -619 -71
H16 -3.937 2.755 -2.858 -30 882 -1445
H17 -2.349 3.015 -0.865 214 1000 201
H18 -2.695 0.025 -1.360 578 914 470
H19 -0.903 2.306 0.989 -15 -6 306
H20 -0.173 2.660 -0.562 -192 -414 -102
H21 0.663 1.592 0.523 505 -163 417
H22 -1.507 -1.245 -0.084 24 193 37
H23 -1.336 -0.300 1.398 159 -220 67
H24 0.961 -0.856 -1.504 365 -272 217
H25 3.263 -1.724 -1.261 1250 -253 -1750
H26 5.098 -2.308 0.226 -908 -198 669
H27 4.878 -2.410 1.882 -392 -101 -477
H28 2.693 -2.137 2.961 -31 57 106
H29 0.413 -1.219 2.719 290 -103 -640

O=C(O)[C@H]1CC[C@@H]1S

Energy above the relaxed shape: 4194 meV

atom x y z Fx Fy Fz
O1 1.336 -0.784 -1.880 436 1357 -12572
C2 1.298 -0.865 -0.794 570 -3267 13345
O3 2.169 -1.813 -0.078 -1278 1677 -1287
C4 0.395 -0.236 0.171 1688 254 329
C5 0.367 1.321 0.099 10105 370 5864
C6 -0.947 1.229 0.208 -10172 6145 6569
C7 -1.034 -0.044 -0.241 692 -5961 4528
S8 -2.136 -1.279 0.260 -1760 -1301 965
H9 2.580 -2.129 -0.880 919 -852 10
H10 0.516 -0.646 1.192 -127 391 -688
H11 0.803 1.723 -0.701 1261 1167 -3755
H12 1.090 1.855 0.990 -2249 -1267 -2042
H13 -1.579 1.928 -0.284 -679 987 -150
H14 -1.323 1.201 1.410 958 428 -2918
H15 -1.195 -0.102 -1.165 -472 -293 -7943
H16 -1.958 -1.256 1.598 108 165 -252

C=C[C@H](S)N/C=C\C1CC1

Energy above the relaxed shape: 3423 meV

atom x y z Fx Fy Fz
C1 -1.470 -3.296 -1.427 -1544 -878 -3790
C2 -0.501 -2.519 -1.634 4466 3032 4428
C3 0.406 -1.883 -0.517 596 161 1558
S4 -0.291 -2.118 1.196 -6653 -4666 -4209
N5 0.622 -0.480 -0.614 500 1954 -1903
C6 1.701 0.250 0.017 -2459 -5318 -1301
C7 1.596 1.459 0.441 -2352 3002 -358
C8 0.388 2.370 0.109 338 -2829 4162
C9 -0.990 2.020 0.690 1441 -3573 1608
C10 -0.288 3.030 1.417 -196 5659 -6266
H11 -1.940 -3.474 -0.593 -1948 -1013 4581
H12 -1.961 -3.589 -2.312 -667 -864 -835
H13 -0.054 -2.299 -2.505 942 574 -3358
H14 1.397 -2.384 -0.426 -632 188 -654
H15 0.489 -1.618 1.889 5668 3562 3973
H16 -0.211 0.071 -0.790 198 -229 230
H17 2.408 -0.529 0.204 1303 433 482
H18 2.351 1.911 0.984 1550 692 779
H19 0.437 2.724 -0.866 -264 1523 -1167
H20 -1.811 2.221 0.140 -2455 963 -1734
H21 -1.144 1.063 1.276 522 953 -992
H22 0.124 2.846 2.315 1473 -355 2742
H23 -0.488 4.184 1.016 173 -2967 2022

CC(=O)C[C@H]1COC(=O)[C@H]1c1cccs1

Energy above the relaxed shape: 1546 meV

atom x y z Fx Fy Fz
C1 0.986 -3.412 -0.169 -2162 -1702 -537
C2 -0.150 -2.558 0.353 -2886 -2498 602
O3 -1.235 -3.080 0.746 2844 1389 -838
C4 0.020 -1.115 0.251 3087 2875 -46
C5 -1.107 -0.242 0.795 -1566 -686 -4351
C6 -1.253 -0.366 2.248 -2905 5013 -29
O7 -0.399 0.668 2.780 875 1133 -1251
C8 -0.093 1.659 1.764 -1086 -2398 1831
O9 0.641 2.533 2.018 1071 1319 189
C10 -0.883 1.348 0.529 2503 -3642 94
C11 -0.198 1.696 -0.760 -1074 184 611
C12 1.032 2.231 -0.939 -111 -495 -1617
C13 1.268 2.445 -2.346 1920 548 -386
C14 0.255 2.086 -3.213 340 635 1513
S15 -1.080 1.520 -2.231 268 38 -656
H16 0.961 -3.348 -1.284 482 185 875
H17 1.906 -3.165 0.287 1116 443 55
H18 0.726 -4.477 0.078 330 1011 -193
H19 0.989 -0.809 0.866 -1479 -786 -1201
H20 0.336 -0.878 -0.847 -704 -243 1781
H21 -2.026 -0.648 0.182 1278 1075 1467
H22 -1.009 -1.255 2.657 650 -2797 1316
H23 -2.322 -0.001 2.505 1432 -1166 -58
H24 -1.776 1.820 0.679 -2594 1250 20
H25 1.749 2.351 -0.156 189 329 172
H26 2.273 2.867 -2.669 -1565 -574 167
H27 0.225 2.316 -4.278 -252 -443 471

C[C@H]1NC(=O)[C@H]1c1ccc(F)cc1

Energy above the relaxed shape: 6903 meV

atom x y z Fx Fy Fz
C1 0.921 1.888 0.369 647 4477 -4052
C2 -0.506 1.806 0.813 2209 1568 3517
N3 -1.610 2.489 -0.016 4060 -8819 4794
C4 -2.083 1.293 -0.218 -6969 -7070 -2999
O5 -3.135 0.782 -0.871 5311 3213 2974
C6 -0.964 0.404 0.815 -601 3779 -9232
C7 -0.214 -0.650 0.101 402 1945 6010
C8 -0.263 -1.085 -1.082 -6033 4036 -10117
C9 0.438 -1.997 -1.702 4467 -4501 941
C10 1.369 -2.697 -0.886 -9544 10804 2566
F11 2.106 -3.505 -1.200 9346 -11248 -5732
C12 1.444 -2.306 0.391 278 -585 1746
C13 0.676 -1.334 0.867 -776 1673 2727
H14 1.748 1.515 0.947 -362 -458 712
H15 1.085 3.120 0.316 166 -3028 -175
H16 1.078 1.473 -0.758 -520 1014 2630
H17 -0.617 2.143 1.867 348 471 -689
H18 -1.773 3.270 -0.395 -1409 7532 -3624
H19 -1.456 0.036 1.535 -3588 -2188 5778
H20 -0.975 -0.458 -1.902 1471 -1634 2373
H21 0.511 -2.339 -2.677 -895 191 -2099
H22 1.987 -2.923 1.023 1348 -697 1198
H23 0.660 -0.989 1.881 646 -472 754

CSCC(=O)CCCl

Energy above the relaxed shape: 533 meV

atom x y z Fx Fy Fz
C1 -1.921 1.035 1.236 2612 -1871 1439
S2 -2.028 0.605 -0.510 66 -1 148
C3 -0.430 1.238 -1.076 -7 -14 -30
C4 0.671 0.489 -0.371 16 13 0
O5 1.270 0.985 0.557 8 -13 -21
C6 0.979 -0.913 -0.861 -1 28 -12
C7 1.567 -1.784 0.223 21 1 20
Cl8 0.319 -2.202 1.434 6 -15 6
H9 -1.771 2.106 1.355 159 -69 73
H10 -0.961 0.377 1.826 -2958 2055 -1719
H11 -2.874 0.754 1.676 97 -112 83
H12 -0.408 1.056 -2.151 3 7 19
H13 -0.345 2.302 -0.870 5 16 5
H14 0.085 -1.367 -1.286 -7 -8 -3
H15 1.712 -0.805 -1.669 -7 -7 12
H16 2.355 -1.262 0.758 -17 -7 -18
H17 1.939 -2.722 -0.175 3 -3 -1

C=C[C@H]([SiH3])C[C@@H](C=C)S(C)(=O)=O

Energy above the relaxed shape: 9912 meV

atom x y z Fx Fy Fz
C1 0.478 1.764 -2.283 -9178 10730 -6382
C2 1.309 1.315 -1.544 6199 -5062 8030
C3 1.379 1.333 0.068 -2177 -4882 -4651
Si4 2.913 1.933 0.624 3066 -3751 -1315
C5 0.814 -0.128 0.562 5445 -1305 2775
C6 -0.518 -0.883 0.257 3625 10115 -3867
C7 -0.329 -2.173 0.443 -1954 -10270 -1453
C8 -0.768 -3.006 -0.588 3501 -2782 11511
S9 -1.648 -0.118 1.182 -6679 8652 -627
C10 -3.222 -0.679 0.405 -1061 -1905 7622
O11 -1.499 -0.453 2.558 155 -637 547
O12 -1.928 1.593 0.833 2167 -6340 1005
H13 0.504 1.973 -3.425 -84 -1513 2018
H14 -0.188 2.765 -1.784 1324 -2997 -1353
H15 1.804 0.535 -1.967 2651 -2128 -997
H16 0.503 1.779 0.099 -3788 3764 1659
H17 4.112 0.942 0.002 -1635 1183 891
H18 3.245 3.130 0.138 612 3311 -1035
H19 2.852 1.757 1.960 361 8 3186
H20 0.999 -0.165 1.726 -393 141 -1995
H21 1.573 -0.952 0.186 -1042 1701 609
H22 -0.529 -0.337 -0.786 -1232 -2033 1005
H23 -0.182 -2.774 1.404 102 1833 -1120
H24 -0.731 -4.074 -0.322 -16 407 -272
H25 -0.945 -2.866 -1.474 -2092 2530 -9150
H26 -3.242 -0.376 -0.561 -419 884 -2661
H27 -3.165 -1.769 0.648 -227 500 -1133
H28 -4.153 -0.376 1.234 2767 -154 -2848